**Conformers, computed (isolated molecules, atoms numbered as in the SMILES, hydrogens last, ±0.004 eV)**

c1[nH]nc2c1[C@@H]1CCCC[C@@H]1N2:

conformer,shape,energy above the lowest (eV)
1,C5 on C6 equatorial; N12 on C11 axial,0.000
2,C5 on C6 axial; N12 on C11 equatorial,0.024
3,differs in other angles,0.134

c1[nH]nc2c1[C@@H]1CCCC[C@H]1N2:

conformer,shape,energy above the lowest (eV)
1,C5 on C6 equatorial; N12 on C11 equatorial,0.000
2,differs in other angles,0.216

c1[nH]nc2c1[C@@H]1CCCCC[C@@H]1N2:

conformer,shape,energy above the lowest (eV)
1,differs in other angles,0.000
2,differs in other angles,0.024
3,differs in other angles,0.061
4,differs in other angles,0.090
5,differs in other angles,0.113

c1[nH]nc2c1[C@@H]1CCCCC[C@H]1N2:

conformer,shape,energy above the lowest (eV)
1,differs in other angles,0.000
2,differs in other angles,0.196